**Conformers, calculated (isolated molecules, atoms numbered as in the SMILES, hydrogens last, machine-learned potential, ±0.1 kcal/mol)**

C=C[C@@H](S/C=C\F)C(=O)OC

conformer  shape                                                                                         energy above the lowest (kcal/mol)
1          C1-C2-C3-S4 112°; C2-C3-S4-C5 59°; C3-S4-C5-C6 -153°; C2-C3-C8-O9 -40°; C3-C8-O10-C11 177°    0.00
2          C1-C2-C3-S4 116°; C2-C3-S4-C5 -177°; C3-S4-C5-C6 178°; C2-C3-C8-O9 146°; C3-C8-O10-C11 -176°  0.63
3          C1-C2-C3-S4 108°; C2-C3-S4-C5 61°; C3-S4-C5-C6 94°; C2-C3-C8-O9 -30°; C3-C8-O10-C11 174°      1.37
4          C1-C2-C3-S4 -123°; C2-C3-S4-C5 53°; C3-S4-C5-C6 177°; C2-C3-C8-O9 114°; C3-C8-O10-C11 -177°   1.50

C=C[C@@H](S/C=C/F)C(C)(C)C

conformer  shape                                                                    energy above the lowest (kcal/mol)
1          C1-C2-C3-S4 111°; C2-C3-S4-C5 -67°; C3-S4-C5-C6 -123°; C2-C3-C8-C9 -66°  0.00
2          C1-C2-C3-S4 108°; C2-C3-S4-C5 -74°; C3-S4-C5-C6 108°; C2-C3-C8-C9 172°   0.15
3          C1-C2-C3-S4 -20°; C2-C3-S4-C5 -66°; C3-S4-C5-C6 -123°; C2-C3-C8-C9 169°  1.73
4          C1-C2-C3-S4 107°; C2-C3-S4-C5 40°; C3-S4-C5-C6 -114°; C2-C3-C8-C9 52°    1.87

C=C[C@@H](S/C=C\F)C(C)(C)C

conformer  shape                                                                      energy above the lowest (kcal/mol)
1          C1-C2-C3-S4 115°; C2-C3-S4-C5 -65°; C3-S4-C5-C6 -157°; C2-C3-C8-C9 -65°    0.00
2          C1-C2-C3-S4 114°; C2-C3-S4-C5 -60°; C3-S4-C5-C6 -43°; C2-C3-C8-C9 57°      0.79
3          C1-C2-C3-S4 -15°; C2-C3-S4-C5 -66°; C3-S4-C5-C6 -179°; C2-C3-C8-C9 -68°    1.78
4          C1-C2-C3-S4 123°; C2-C3-S4-C5 -145°; C3-S4-C5-C6 -167°; C2-C3-C8-C9 -179°  2.11

C=C[C@@H](S/C=C/F)C1CC1

conformer  shape                                                                    energy above the lowest (kcal/mol)
1          C1-C2-C3-S4 113°; C2-C3-S4-C5 -59°; C3-S4-C5-C6 -123°; C2-C3-C8-C9 158°  0.00
2          C1-C2-C3-S4 111°; C2-C3-S4-C5 -64°; C3-S4-C5-C6 116°; C2-C3-C8-C9 87°    0.42
3          C1-C2-C3-S4 113°; C2-C3-S4-C5 -65°; C3-S4-C5-C6 -122°; C2-C3-C8-C9 30°   0.75
4          C1-C2-C3-S4 115°; C2-C3-S4-C5 70°; C3-S4-C5-C6 -114°; C2-C3-C8-C9 158°   1.63
5          C1-C2-C3-S4 112°; C2-C3-S4-C5 -68°; C3-S4-C5-C6 -124°; C2-C3-C8-C9 -90°  1.64